## Electron affinities of radicals (computed, gas phase, 298.15 K, ±2 kJ/mol)

radical	anion	electron affinity (kJ/mol)
CP(C)(=O)C[O]	CP(C)(=O)C[O-]	234.4
[C]#Cc1nccc(C(C)=O)n1	[C-]#Cc1nccc(C(C)=O)n1	358.7
C#Cc1nccc(C([CH2])=O)n1	C#Cc1nccc(C([CH2-])=O)n1	236.1
CCOC1(C(=O)OC2=CC=C[N]2)C(NO)C1[Si](C)(C)C	CCOC1(C(=O)Oc2ccc[n-]2)C(NO)C1[Si](C)(C)C	252.2